# Computed geometry and vibrations (isolated molecules, Å, at the energy minimum)

## C[C@H](c1scnc1/N=C/c1nccnn1)[C@H]1CCCCCNC1, C16H22N6S

Frequencies (harmonic, cm-1): 16, 22, 25, 57, 60, 75, 104, 109, 132, 147, 174, 192, 207, 222, 228, 253, 261, 276, 301, 322, 334, 365, 397, 416, 432, 440, 469, 525, 529, 537, 572, 588, 622, 642, 668, 689, 721, 741, 761, 770, 796, 816, 826, 829, 845, 858, 878, 886, 894, 897, 947, 963, 981, 996, 1001, 1006, 1009, 1024, 1032, 1064, 1074, 1086, 1103, 1109, 1126, 1142, 1166, 1171, 1184, 1203, 1217, 1230, 1252, 1274, 1284, 1296, 1306, 1309, 1322, 1335, 1341, 1344, 1359, 1374, 1384, 1392, 1396, 1402, 1406, 1410, 1414, 1421, 1453, 1479, 1485, 1491, 1492, 1496, 1498, 1505, 1507, 1512, 1525, 1565, 1575, 1590, 1661, 2938, 2977, 3013, 3020, 3024, 3030, 3037, 3041, 3050, 3053, 3068, 3070, 3079, 3086, 3109, 3124, 3127, 3132, 3174, 3207, 3224, 3562
Zero-point energy: 985.5 kJ/mol
Entropy at 298.15 K (vibrations below 60 cm^-1 counted as 60): 631.7 J/(mol K)
Rotational constants (GHz): 0.279, 0.176, 0.123

45
C[C@H](c1scnc1/N=C/c1nccnn1)[C@H]1CCCCCNC1 C16H22N6S
C 3.439 2.461 -2.249
H 0.441 -1.726 -2.686
C -0.537 -0.118 1.873
N -1.944 3.264 0.938
C -0.433 -2.609 1.442
H 0.126 -0.429 -0.724
C -1.294 -1.347 1.326
C -1.832 -1.111 -0.094
C 0.369 3.292 -0.551
C -1.332 1.139 1.700
H -0.997 -0.532 3.961
H -3.772 3.619 1.898
C -0.132 -0.283 3.341
H -0.056 -4.084 -2.229
H -1.027 -3.471 1.126
C -2.932 2.967 1.719
H -2.536 -0.279 -0.042
C -0.448 -1.984 -2.104
H -1.166 -3.660 -0.963
H -0.192 -2.784 2.492
C -1.030 2.229 0.922
H -1.160 0.002 -1.811
H 4.543 3.851 -3.504
H 0.954 -4.496 -0.108
H 4.115 1.625 -2.374
C 1.584 3.361 -1.380
N 0.134 2.259 0.161
S -2.832 1.425 2.491
H -1.261 -2.101 -2.826
C -0.784 -0.807 -1.180
C -0.239 -3.344 -1.446
N 2.382 2.284 -1.484
H 1.849 -3.239 -0.966
H 0.608 -1.071 3.463
H 1.602 -2.617 1.257
H 0.301 0.641 3.721
N 2.849 4.710 -2.739
H 0.365 0.020 1.277
N 0.798 -2.513 0.658
H -2.167 -1.505 1.975
H -0.284 4.161 -0.589
H -2.431 -1.979 -0.384
C 3.678 3.686 -2.878
C 0.908 -3.452 -0.454
N 1.772 4.543 -1.975

## C[C@H](c1scnc1/N=C/c1nccnn1)[C@@H]1CCCCCNC1, C16H22N6S

Frequencies (harmonic, cm-1): 24, 38, 41, 61, 70, 81, 100, 112, 148, 156, 190, 198, 217, 230, 241, 250, 281, 299, 310, 318, 332, 338, 367, 412, 430, 456, 462, 527, 538, 543, 571, 590, 623, 642, 667, 698, 718, 741, 773, 779, 795, 816, 825, 861, 866, 878, 879, 888, 896, 904, 954, 964, 976, 994, 1006, 1018, 1020, 1026, 1051, 1062, 1075, 1081, 1109, 1118, 1126, 1146, 1166, 1169, 1189, 1201, 1214, 1238, 1254, 1278, 1285, 1293, 1296, 1302, 1312, 1335, 1344, 1350, 1360, 1368, 1381, 1384, 1389, 1400, 1401, 1404, 1412, 1414, 1450, 1476, 1486, 1487, 1488, 1493, 1502, 1508, 1514, 1515, 1526, 1559, 1574, 1593, 1658, 2926, 2986, 3012, 3021, 3022, 3028, 3029, 3032, 3039, 3054, 3059, 3067, 3069, 3081, 3098, 3103, 3133, 3137, 3176, 3208, 3226, 3529
Zero-point energy: 986.4 kJ/mol
Entropy at 298.15 K (vibrations below 60 cm^-1 counted as 60): 625.6 J/(mol K)
Rotational constants (GHz): 0.268, 0.194, 0.122

45
C[C@H](c1scnc1/N=C/c1nccnn1)[C@@H]1CCCCCNC1 C16H22N6S
H 0.892 0.470 -0.140
H -1.401 3.336 0.919
C -0.959 0.494 0.731
H -1.485 1.305 1.232
N 3.302 0.095 -0.071
C -1.760 3.053 -1.183
H 4.144 1.692 -1.059
C -2.503 0.530 -1.257
H -1.851 -3.348 -1.812
H -3.676 2.257 -1.642
C 4.328 0.857 -0.395
C -1.977 -0.304 -0.081
C 5.605 0.595 0.108
C -1.356 -1.620 -0.601
H -2.267 3.987 -1.432
C 3.601 -0.918 0.762
C -0.609 -4.078 2.351
N 1.378 -1.749 0.640
C -0.897 -2.501 0.523
C 2.529 -1.833 1.188
H -1.169 2.777 -2.060
H -1.758 0.510 -2.056
H 0.864 2.601 1.088
H -0.533 -0.125 1.527
C -2.859 1.996 -0.967
C 0.394 2.435 0.105
N 5.831 -0.414 0.938
H -0.455 -1.342 -1.153
H 2.778 -2.547 1.969
N 0.061 1.047 -0.147
S -1.928 -3.605 1.345
N 4.803 -1.188 1.277
H -3.251 -2.587 -1.052
C -2.290 -2.391 -1.534
H 1.127 2.728 -0.651
H -3.272 2.096 0.042
C 0.356 -2.580 1.083
C -0.823 3.352 -0.008
H -2.483 -1.830 -2.445
H -2.816 -0.561 0.579
H -0.740 -4.828 3.115
H -3.396 0.038 -1.645
N 0.515 -3.480 2.115
H 6.459 1.204 -0.148
H -0.449 4.374 -0.099